# Computed tautomeric equilibria (isolated molecules, 298.15 K, ±0.016 eV)

tautomer A: tautomer B; ΔH (A to B) (eV); ΔG (A to B) (eV)
CC1NCCC1=CO: CC1NCCC1C=O; -0.321; -0.329
CCC1(C(=N)O)CC1: CCC1(C(N)=O)CC1; -0.542; -0.553